Computed electron affinities of radicals (gas phase, 298.15 K, from a machine-learned potential, ±2 kJ/mol)

radical: anion, electron affinity (kJ/mol)
- [CH2]C(=O)OC1CCC=CC1F: [CH2-]C(=O)OC1CCC=CC1F, 193.7